Calculated reaction enthalpies from bond strengths (gas phase, 298.15 K, bond dissociation enthalpies in kJ/mol, ±2 kJ/mol):

CCCC(=O)CS + BrBr → Br + CC(Br)CC(=O)CS: ΔH -54.3 kJ/mol
  broken: H-C in CCCC(=O)CS 413.7, Br-Br in BrBr 192.5
  formed: H-Br in Br 364.7, C-Br in CC(Br)CC(=O)CS 295.8